Reaction energies, computed (isolated molecules, 298.15 K, from a machine-learned potential, ±3 kJ/mol)

reaction: type, ΔH (kJ/mol)
- CC(=O)Oc1cocc1C(C)(C)C + nitric acid (O[N+](=O)[O-]) = CC(=O)Oc1coc([N+](=O)[O-])c1C(C)(C)C + water (O): nitration of the aromatic ring with nitric acid, -83.0
- CC(=O)Oc1cocc1C(C)(C)C + chlorine (ClCl) = CC(=O)Oc1cocc1C(C)(C)CCl + hydrogen chloride (Cl): chlorination of a saturated carbon, -119.4
- CC(=O)Oc1cocc1C(C)(C)C + chlorine (ClCl) = CC(=O)Oc1c(C(C)(C)C)coc1Cl + hydrogen chloride (Cl): chlorination of the aromatic ring, -105.7
- CC(=O)Oc1cocc1C(C)(C)C + chlorine (ClCl) = CC(=O)Oc1coc(Cl)c1C(C)(C)C + hydrogen chloride (Cl): chlorination of the aromatic ring, -102.9
- CC(=O)Oc1cocc1C(C)(C)C + chlorine (ClCl) = CC(C)(C)c1cocc1OC(=O)CCl + hydrogen chloride (Cl): chlorination of a saturated carbon, -94.6
- CC(=O)Oc1cocc1C(C)(C)C + nitric acid (O[N+](=O)[O-]) = CC(=O)Oc1c(C(C)(C)C)coc1[N+](=O)[O-] + water (O): nitration of the aromatic ring with nitric acid, -103.3
- CC(=O)Oc1cocc1C(C)(C)C + water (O) = acetic acid (CC(=O)O) + CC(C)(C)c1cocc1O: hydrolysis of the C(=O)-O bond, 3.4
- CC(=O)Oc1cocc1C(C)(C)C + methane (C) = ethane (CC) + CC(=O)Oc1cocc1C(C)C: exchange of groups with methane, 20.1
- CC(=O)Oc1cocc1C(C)=O + chlorine (ClCl) = CC(=O)Oc1cocc1C(=O)CCl + hydrogen chloride (Cl): chlorination of a saturated carbon, -102.7
- CC(=O)Oc1cocc1C(C)=O + methanol (CO) = COC(C)(O)c1cocc1OC(C)=O: addition of methanol to the carbonyl group, -32.1
- CC(=O)Oc1cocc1C(C)=O + nitric acid (O[N+](=O)[O-]) = CC(=O)Oc1c(C(C)=O)coc1[N+](=O)[O-] + water (O): nitration of the aromatic ring with nitric acid, -94.0
- CC(=O)Oc1cocc1C(C)=O + methane (C) = ethane (CC) + CC(=O)Oc1cocc1C=O: exchange of groups with methane, 41.7
- CC(=O)Oc1cocc1C(C)=O + chlorine (ClCl) = CC(=O)Oc1c(C(C)=O)coc1Cl + hydrogen chloride (Cl): chlorination of the aromatic ring, -107.5
- CC(=O)Oc1cocc1C(C)=O + water (O) = CC(=O)Oc1cocc1C(C)(O)O: hydration of the carbonyl group, -19.2
- CC(=O)Oc1cocc1C(C)=O + hydrogen cyanide (C#N) = CC(=O)Oc1cocc1C(C)(O)C#N: addition of hydrogen cyanide to the carbonyl group, -44.2
- CC(=O)Oc1cocc1C(C)=O + chlorine (ClCl) = CC(=O)c1cocc1OC(=O)CCl + hydrogen chloride (Cl): chlorination of a saturated carbon, -96.0
- CC(=O)Oc1cocc1C(C)C + water (O) = acetic acid (CC(=O)O) + CC(C)c1cocc1O: hydrolysis of the C(=O)-O bond, 5.1
- CC(=O)Oc1cocc1C(C)C + nitric acid (O[N+](=O)[O-]) = CC(=O)Oc1c(C(C)C)coc1[N+](=O)[O-] + water (O): nitration of the aromatic ring with nitric acid, -102.4
- CC(=O)Oc1cocc1C(C)C + methane (C) = ethane (CC) + CCc1cocc1OC(C)=O: exchange of groups with methane, 17.6
- CC(=O)Oc1cocc1C(C)C + nitric acid (O[N+](=O)[O-]) = CC(=O)Oc1coc([N+](=O)[O-])c1C(C)C + water (O): nitration of the aromatic ring with nitric acid, -105.7
- CC(=O)Oc1cocc1C(C)C + chlorine (ClCl) = CC(=O)Oc1c(C(C)C)coc1Cl + hydrogen chloride (Cl): chlorination of the aromatic ring, -103.8
- CC(=O)Oc1cocc1C(C)C + chlorine (ClCl) = CC(C)c1cocc1OC(=O)CCl + hydrogen chloride (Cl): chlorination of a saturated carbon, -93.3
- CC(=O)Oc1cocc1C(C)C + methane (C) = ethane (CC) + CC(C)c1cocc1OC=O: exchange of groups with methane, 44.2
- CC(=O)Oc1cocc1C(C)C + chlorine (ClCl) = CC(=O)Oc1coc(Cl)c1C(C)C + hydrogen chloride (Cl): chlorination of the aromatic ring, -113.3
- CC(=O)Oc1cocc1C(N)=O + water (O) = CC(=O)Oc1cocc1C(=O)O + ammonia (N): hydrolysis of the C(=O)-N bond, 10.0
- CC(=O)Oc1cocc1C(N)=O + chlorine (ClCl) = NC(=O)c1cocc1OC(=O)CCl + hydrogen chloride (Cl): chlorination of a saturated carbon, -95.8
- CC(=O)Oc1cocc1C(N)=O + water (O) = acetic acid (CC(=O)O) + NC(=O)c1cocc1O: hydrolysis of the C(=O)-O bond, -16.8
- CC(=O)Oc1cocc1C(N)=O + methane (C) = ethane (CC) + NC(=O)c1cocc1OC=O: exchange of groups with methane, 44.1
- CC(=O)Oc1cocc1C(N)=O + nitric acid (O[N+](=O)[O-]) = CC(=O)Oc1c(C(N)=O)coc1[N+](=O)[O-] + water (O): nitration of the aromatic ring with nitric acid, -93.7
- CC(=O)Oc1cocc1C(N)=O + chlorine (ClCl) = CC(=O)Oc1c(C(N)=O)coc1Cl + hydrogen chloride (Cl): chlorination of the aromatic ring, -99.7
- CC(=O)Oc1cocc1C(N)=O + chlorine (ClCl) = CC(=O)Oc1coc(Cl)c1C(N)=O + hydrogen chloride (Cl): chlorination of the aromatic ring, -103.6
- CC(=O)Oc1cocc1C(N)=O + nitric acid (O[N+](=O)[O-]) = CC(=O)Oc1coc([N+](=O)[O-])c1C(N)=O + water (O): nitration of the aromatic ring with nitric acid, -90.4
- CC(=O)Oc1cocc1C=O + water (O) = CC(=O)Oc1cocc1C(O)O: hydration of the carbonyl group, -27.0
- CC(=O)Oc1cocc1C=O + hydrogen peroxide (OO) = CC(=O)Oc1cocc1C(=O)O + water (O): oxidation of the C(=O)-H group with hydrogen peroxide, -366.5
- CC(=O)Oc1cocc1C=O + methane (C) = ethane (CC) + O=COc1cocc1C=O: exchange of groups with methane, 44.2
- CC(=O)Oc1cocc1C=O + chlorine (ClCl) = CC(=O)Oc1c(C=O)coc1Cl + hydrogen chloride (Cl): chlorination of the aromatic ring, -107.1
- CC(=O)Oc1cocc1C=O + methanol (CO) = COC(O)c1cocc1OC(C)=O: addition of methanol to the carbonyl group, -47.7
- CC(=O)Oc1cocc1C=O + water (O) = acetic acid (CC(=O)O) + O=Cc1cocc1O: hydrolysis of the C(=O)-O bond, -21.7
- CC(=O)Oc1cocc1C=O + nitric acid (O[N+](=O)[O-]) = CC(=O)Oc1c(C=O)coc1[N+](=O)[O-] + water (O): nitration of the aromatic ring with nitric acid, -91.2
- CC(=O)Oc1cocc1C=O + chlorine (ClCl) = O=Cc1cocc1OC(=O)CCl + hydrogen chloride (Cl): chlorination of a saturated carbon, -95.1
- CC(=O)Oc1cocc1CN + chlorine (ClCl) = CC(=O)Oc1cocc1C(N)Cl + hydrogen chloride (Cl): chlorination of a saturated carbon, -144.4
- CC(=O)Oc1cocc1CN + nitric acid (O[N+](=O)[O-]) = CC(=O)Oc1coc([N+](=O)[O-])c1CN + water (O): nitration of the aromatic ring with nitric acid, -107.7
- CC(=O)Oc1cocc1CN + methane (C) = CC(=O)Oc1cocc1C + methylamine (CN): exchange of groups with methane, 16.8
- CC(=O)Oc1cocc1CN + nitric acid (O[N+](=O)[O-]) = CC(=O)Oc1c(CN)coc1[N+](=O)[O-] + water (O): nitration of the aromatic ring with nitric acid, -99.3
- CC(=O)Oc1cocc1CN + water (O) = acetic acid (CC(=O)O) + NCc1cocc1O: hydrolysis of the C(=O)-O bond, -14.0
- CC(=O)Oc1cocc1CN + chlorine (ClCl) = CC(=O)Oc1coc(Cl)c1CN + hydrogen chloride (Cl): chlorination of the aromatic ring, -113.6
- CC(=O)Oc1cocc1CN + chlorine (ClCl) = CC(=O)Oc1c(CN)coc1Cl + hydrogen chloride (Cl): chlorination of the aromatic ring, -106.4
- CC(=O)Oc1cocc1CN + chlorine (ClCl) = NCc1cocc1OC(=O)CCl + hydrogen chloride (Cl): chlorination of a saturated carbon, -95.6
- CC(=O)Oc1cocc1Cl + methane (C) = ethane (CC) + O=COc1cocc1Cl: exchange of groups with methane, 43.9
- CC(=O)Oc1cocc1Cl + nitric acid (O[N+](=O)[O-]) = CC(=O)Oc1c(Cl)coc1[N+](=O)[O-] + water (O): nitration of the aromatic ring with nitric acid, -93.6
- CC(=O)Oc1cocc1Cl + chlorine (ClCl) = O=C(CCl)Oc1cocc1Cl + hydrogen chloride (Cl): chlorination of a saturated carbon, -93.1
- CC(=O)Oc1cocc1Cl + chlorine (ClCl) = CC(=O)Oc1c(Cl)coc1Cl + hydrogen chloride (Cl): chlorination of the aromatic ring, -102.6
- CC(=O)Oc1cocc1Cl + chlorine (ClCl) = CC(=O)Oc1coc(Cl)c1Cl + hydrogen chloride (Cl): chlorination of the aromatic ring, -108.7
- CC(=O)Oc1cocc1Cl + nitric acid (O[N+](=O)[O-]) = CC(=O)Oc1coc([N+](=O)[O-])c1Cl + water (O): nitration of the aromatic ring with nitric acid, -93.0
- CC(=O)Oc1cocc1Cl + water (O) = acetic acid (CC(=O)O) + Oc1cocc1Cl: hydrolysis of the C(=O)-O bond, -3.9
- CC(=O)Oc1cocc1OC(C)=O + methane (C) = ethane (CC) + CC(=O)Oc1cocc1OC=O: exchange of groups with methane, 43.0
- CC(=O)Oc1cocc1OC(C)=O + water (O) = acetic acid (CC(=O)O) + CC(=O)Oc1cocc1O: hydrolysis of the C(=O)-O bond, -8.4
- CC(=O)Oc1cocc1OC(C)=O + chlorine (ClCl) = CC(=O)Oc1coc(Cl)c1OC(C)=O + hydrogen chloride (Cl): chlorination of the aromatic ring, -105.9
- CC(=O)Oc1cocc1OC(C)=O + nitric acid (O[N+](=O)[O-]) = CC(=O)Oc1coc([N+](=O)[O-])c1OC(C)=O + water (O): nitration of the aromatic ring with nitric acid, -98.0
- CC(=O)Oc1cocc1OC(C)=O + chlorine (ClCl) = CC(=O)Oc1cocc1OC(=O)CCl + hydrogen chloride (Cl): chlorination of a saturated carbon, -91.9
- CC(=O)Oc1cocc1[N+](=O)[O-] + methane (C) = ethane (CC) + O=COc1cocc1[N+](=O)[O-]: exchange of groups with methane, 47.1
- CC(=O)Oc1cocc1[N+](=O)[O-] + 3 hydrogen ([H][H]) = CC(=O)Oc1cocc1N + 2 water (O): reduction of the nitro group with hydrogen, -465.8
- CC(=O)Oc1cocc1[N+](=O)[O-] + nitric acid (O[N+](=O)[O-]) = CC(=O)Oc1coc([N+](=O)[O-])c1[N+](=O)[O-] + water (O): nitration of the aromatic ring with nitric acid, -66.1
- CC(=O)Oc1cocc1[N+](=O)[O-] + chlorine (ClCl) = CC(=O)Oc1c([N+](=O)[O-])coc1Cl + hydrogen chloride (Cl): chlorination of the aromatic ring, -105.1
- CC(=O)Oc1cocc1[N+](=O)[O-] + chlorine (ClCl) = O=C(CCl)Oc1cocc1[N+](=O)[O-] + hydrogen chloride (Cl): chlorination of a saturated carbon, -90.9
- CC(=O)Oc1cocc1[N+](=O)[O-] + chlorine (ClCl) = CC(=O)Oc1coc(Cl)c1[N+](=O)[O-] + hydrogen chloride (Cl): chlorination of the aromatic ring, -99.6
- CC(=O)Oc1cocc1[N+](=O)[O-] + water (O) = acetic acid (CC(=O)O) + O=[N+]([O-])c1cocc1O: hydrolysis of the C(=O)-O bond, -22.5
- CC(=O)Oc1cocc1[N+](=O)[O-] + nitric acid (O[N+](=O)[O-]) = CC(=O)Oc1c([N+](=O)[O-])coc1[N+](=O)[O-] + water (O): nitration of the aromatic ring with nitric acid, -85.9
- CC(=O)c1ccoc1 + water (O) = CC(O)(O)c1ccoc1: hydration of the carbonyl group, -10.1
- CC(=O)c1ccoc1 + methylamine (CN) = CN=C(C)c1ccoc1 + water (O): imine formation with methylamine, -1.0
- CC(=O)c1ccoc1 + methane (C) = acetaldehyde (CC=O) + Cc1ccoc1: exchange of groups with methane, 45.3
- CC(=O)c1ccoc1 + hydroxylamine (NO) = CC(=NO)c1ccoc1 + water (O): oxime formation, -44.0
- CC(=O)c1ccoc1 + nitric acid (O[N+](=O)[O-]) = CC(=O)c1coc([N+](=O)[O-])c1 + water (O): nitration of the aromatic ring with nitric acid, -98.6
- CC(=O)c1ccoc1 + nitric acid (O[N+](=O)[O-]) = CC(=O)c1cocc1[N+](=O)[O-] + water (O): nitration of the aromatic ring with nitric acid, -90.7
- CC(=O)c1ccoc1 + chlorine (ClCl) = CC(=O)c1cocc1Cl + hydrogen chloride (Cl): chlorination of the aromatic ring, -100.4
- CC(=O)c1ccoc1 + chlorine (ClCl) = O=C(CCl)c1ccoc1 + hydrogen chloride (Cl): chlorination of a saturated carbon, -101.2
- CC(=O)c1cocc1-c1ccccc1 + chlorine (ClCl) = CC(=O)c1c(-c2ccccc2)coc1Cl + hydrogen chloride (Cl): chlorination of the aromatic ring, -106.2
- CC(=O)c1cocc1-c1ccccc1 + nitric acid (O[N+](=O)[O-]) = CC(=O)c1cocc1-c1ccc([N+](=O)[O-])cc1 + water (O): nitration of the aromatic ring with nitric acid, -129.6
- CC(=O)c1cocc1-c1ccccc1 + hydroxylamine (NO) = CC(=NO)c1cocc1-c1ccccc1 + water (O): oxime formation, -47.2
- CC(=O)c1cocc1-c1ccccc1 + chlorine (ClCl) = CC(=O)c1coc(Cl)c1-c1ccccc1 + hydrogen chloride (Cl): chlorination of the aromatic ring, -109.9
- CC(=O)c1cocc1-c1ccccc1 + nitric acid (O[N+](=O)[O-]) = CC(=O)c1cocc1-c1ccccc1[N+](=O)[O-] + water (O): nitration of the aromatic ring with nitric acid, -121.4
- CC(=O)c1cocc1-c1ccccc1 + methane (C) = ethane (CC) + O=Cc1cocc1-c1ccccc1: exchange of groups with methane, 37.6
- CC(=O)c1cocc1-c1ccccc1 + methylamine (CN) = CN=C(C)c1cocc1-c1ccccc1 + water (O): imine formation with methylamine, -5.5
- CC(=O)c1cocc1-c1ccccc1 + chlorine (ClCl) = O=C(CCl)c1cocc1-c1ccccc1 + hydrogen chloride (Cl): chlorination of a saturated carbon, -103.5
- CC(=O)c1cocc1Br + chlorine (ClCl) = O=C(CCl)c1cocc1Br + hydrogen chloride (Cl): chlorination of a saturated carbon, -100.0
- CC(=O)c1cocc1Br + hydroxylamine (NO) = CC(=NO)c1cocc1Br + water (O): oxime formation, -43.7
- CC(=O)c1cocc1Br + chlorine (ClCl) = CC(=O)c1c(Br)coc1Cl + hydrogen chloride (Cl): chlorination of the aromatic ring, -103.1
- CC(=O)c1cocc1Br + hydrogen chloride (Cl) = CC(=O)c1cocc1Cl + hydrogen bromide (Br): exchange of bromine for chlorine, 5.5
- CC(=O)c1cocc1Br + nitric acid (O[N+](=O)[O-]) = CC(=O)c1c(Br)coc1[N+](=O)[O-] + water (O): nitration of the aromatic ring with nitric acid, -83.4
- CC(=O)c1cocc1Br + hydrogen cyanide (C#N) = CC(O)(C#N)c1cocc1Br: addition of hydrogen cyanide to the carbonyl group, -34.4
- CC(=O)c1cocc1Br + hydrogen ([H][H]) = CC(O)c1cocc1Br: hydrogenation of the C=O bond, -58.2
- CC(=O)c1cocc1Br + methane (C) = ethane (CC) + O=Cc1cocc1Br: exchange of groups with methane, 38.9